Conformers, calculated (gas phase, atoms numbered as in the SMILES, hydrogens last, from a machine-learned potential, ±0.4 kJ/mol)

C#C[C@@H]1CC[C@@H]2[C@@H](CCCN2C(N)=O)C1:

conformer: shape | ΔE (kJ/mol)
1: C10-N11-C12-N13 -173°; N11-C12-N13-H30 -34°; C2 on C3 equatorial; N11 on C6 equatorial; C8 on C7 axial | 0.00
2: C10-N11-C12-N13 7°; N11-C12-N13-H30 -171°; C2 on C3 equatorial; N11 on C6 equatorial; C8 on C7 axial | 0.07
3: C10-N11-C12-N13 176°; N11-C12-N13-H30 34°; C2 on C3 equatorial; N11 on C6 equatorial; C8 on C7 axial | 14.54
4: C10-N11-C12-N13 -4°; N11-C12-N13-H30 -165°; C2 on C3 equatorial; N11 on C6 equatorial; C8 on C7 axial | 15.33
5: C10-N11-C12-N13 -179°; N11-C12-N13-H30 -166°; C2 on C3 equatorial; N11 on C6 equatorial; C8 on C7 axial | 16.31

C#C[C@@H]1CC[C@@H]2[C@H](CCCN2C(N)=O)C1:

1: C10-N11-C12-N13 172°; N11-C12-N13-H30 32°; C2 on C3 equatorial; N11 on C6 equatorial; C8 on C7 equatorial | 0.00
2: C10-N11-C12-N13 -16°; N11-C12-N13-H30 -168°; C2 on C3 equatorial; N11 on C6 equatorial; C8 on C7 equatorial | 1.38
3: C10-N11-C12-N13 -32°; N11-C12-N13-H30 26°; C2 on C3 equatorial; N11 on C6 equatorial; C8 on C7 equatorial | 9.43
4: C10-N11-C12-N13 -172°; N11-C12-N13-H30 165°; C2 on C3 equatorial; N11 on C6 equatorial; C8 on C7 equatorial | 9.71

C#C[C@@H]1CC[C@H]2[C@H](CCCN2C(N)=O)C1:

1: C10-N11-C12-N13 4°; N11-C12-N13-H30 25°; C2 on C3 axial; N11 on C6 equatorial; C8 on C7 axial | 0.00
2: C10-N11-C12-N13 -20°; N11-C12-N13-H30 -167° | 2.14
3: C10-N11-C12-N13 179°; N11-C12-N13-H30 30°; C2 on C3 axial; N11 on C6 equatorial; C8 on C7 axial | 2.51
4: C10-N11-C12-N13 172°; N11-C12-N13-H30 -38° | 3.40

C#C[C@@H]1CC[C@H]2C[C@@H](SC)CC[C@@H]21:

1: C7-C8-S9-C10 -167°; C5 on C6 equatorial; S9 on C8 equatorial; C3 on C13 equatorial | 0.00
2: C7-C8-S9-C10 -68°; C5 on C6 equatorial; S9 on C8 equatorial; C3 on C13 equatorial | 0.21
3: C7-C8-S9-C10 63°; C5 on C6 equatorial; S9 on C8 equatorial; C3 on C13 equatorial | 2.32
4: C7-C8-S9-C10 -177° | 24.09
5: C7-C8-S9-C10 -71° | 25.65

C#C[C@@H]1CC[C@H]2C[C@H](SC)CC[C@@H]21:

1: C7-C8-S9-C10 165° | 0.00
2: C7-C8-S9-C10 59° | 1.64
3: C7-C8-S9-C10 -72° | 2.58

C#C[C@@H]1CC[C@H]2CC[C@@H](S(N)(=O)=O)C[C@@H]2[C@@H]1CCCc1ncn[nH]1:

1: C8-C9-S10-N11 -170°; C9-S10-N11-H37 -123°; C15-C16-C17-C18 101°; C16-C17-C18-C19 -173°; C17-C18-C19-C20 63°; C2 on C3 equatorial; C7 on C6 equatorial; C14 on C15 equatorial; C17 on C16 axial; C5 on C6 equatorial; S10 on C9 axial; C16 on C15 equatorial | 0.00
2: C8-C9-S10-N11 -172°; C9-S10-N11-H37 -119°; C15-C16-C17-C18 101°; C16-C17-C18-C19 72°; C17-C18-C19-C20 -171°; C2 on C3 equatorial; C7 on C6 equatorial; C14 on C15 equatorial; C17 on C16 axial; C5 on C6 equatorial; S10 on C9 axial; C16 on C15 equatorial | 8.92
3: C8-C9-S10-N11 -64°; C9-S10-N11-H37 -111°; C15-C16-C17-C18 102°; C16-C17-C18-C19 71°; C17-C18-C19-C20 -178°; C2 on C3 equatorial; C7 on C6 equatorial; C14 on C15 equatorial; C17 on C16 axial; C5 on C6 equatorial; S10 on C9 axial; C16 on C15 equatorial | 11.08
4: C8-C9-S10-N11 -177°; C9-S10-N11-H37 64°; C15-C16-C17-C18 82°; C16-C17-C18-C19 -179°; C17-C18-C19-C20 171°; hydrogen bond N11-H···N21 2.02 Å | 12.95
5: C8-C9-S10-N11 -70°; C9-S10-N11-H37 -109°; C15-C16-C17-C18 125°; C16-C17-C18-C19 -60°; C17-C18-C19-C20 87°; C2 on C3 equatorial; C7 on C6 equatorial; C14 on C15 equatorial; C17 on C16 axial; C5 on C6 equatorial; S10 on C9 axial; C16 on C15 equatorial; hydrogen bond N24-H···O12 2.19 Å | 15.57